Bond strengths of CC(=O)OC(C)c1ccc([N+](=O)[O-])cc1, computed (gas phase, 298.15 K, ±0.6 kcal/mol)

| bond | radicals formed | bond dissociation enthalpy (kcal/mol) |
| --- | --- | --- |
| C-C | [CH3] + CC(O[C]=O)c1ccc([N+](=O)[O-])cc1 | 94.6 |
| C-O | C[C]=O + CC([O])c1ccc([N+](=O)[O-])cc1 | 100.7 |
| C-O | CC([O])=O + C[CH]c1ccc([N+](=O)[O-])cc1 | 76.3 |
| C-C | CC(=O)O[CH]c1ccc([N+](=O)[O-])cc1 + [CH3] | 76.7 |
| C-C | C[CH]OC(C)=O + O=[N+]([O-])c1cc[c]cc1 | 101.8 |
| C-H | [CH2]C(=O)OC(C)c1ccc([N+](=O)[O-])cc1 + [H] | 98.9 |
| C-H | C[C](OC(C)=O)c1ccc([N+](=O)[O-])cc1 + [H] | 87.1 |
| C-H | [CH2]C(OC(C)=O)c1ccc([N+](=O)[O-])cc1 + [H] | 103.4 |
| C-H | CC(=O)OC(C)c1[c]cc([N+](=O)[O-])cc1 + [H] | 113.3 |
| C-H | CC(=O)OC(C)c1c[c]c([N+](=O)[O-])cc1 + [H] | 115.5 |
| C-N | CC(=O)OC(C)c1cc[c]cc1 + O=[N+][O-] | 73.9 |